Isomers (computed, gas phase, 298.15 K)

C7H11N (±0.8 kJ/mol)

isomer	relative enthalpy (kJ/mol)
CC[C@H]1C[C@@H]1CC#N	0
CC[C@H]1C[C@H]1CC#N	6

C9H17BFNO2 (±1 kJ/mol)

isomer	relative enthalpy (kJ/mol)
OB(O)[C@H]1NC[C@]2(F)CCCCC[C@H]12	0
OB(O)[C@H]1NC[C@@]2(F)CCCCC[C@H]12	4
OB(O)[C@H]1NC[C@]2(F)CCCCC[C@@H]12	6
OB(O)[C@H]1NC[C@@]2(F)CCCCC[C@@H]12	8

C7H12F3NO2 (±1 kJ/mol)

isomer	relative enthalpy (kJ/mol)
CO/C(CCCO)=N/CC(F)(F)F	0
CO/C(CCCO)=N\CC(F)(F)F	16

C6H9NO2 (±1.7 kJ/mol)

isomer	relative enthalpy (kJ/mol)
C[C@H](C#N)CCC(=O)O	0
CC(=O)OCCCC#N	40
CC(=O)OC[C@H](C)C#N	40
COC(=O)C[C@H](C)C#N	49
COC[C@H](C#N)C(C)=O	142
CC#C[C@H](CN)C(=O)O	162
C#CC[C@H](CN)C(=O)O	164
C#C[C@H](CCN)C(=O)O	180